Reaction enthalpies from bond strengths, calculated (isolated molecules, 298.15 K, bond dissociation enthalpies in kJ/mol, from a machine-learned potential, ±2 kJ/mol):

Fc1c[nH]c2cc(C3CC3)ccc12 + [H][H] (hydrogen) → F (hydrogen fluoride) + c1cc2ccc(C3CC3)cc2[nH]1
Broken: F-C in Fc1c[nH]c2cc(C3CC3)ccc12 534, H-H in [H][H] (hydrogen) 435
Formed: F-H in F (hydrogen fluoride) 570, C-H in c1cc2ccc(C3CC3)cc2[nH]1 501
ΔH = 969 - 1071 = -102 kJ/mol

Fc1ccc2c(C3CC3)c[nH]c2c1 + Cl (hydrogen chloride) → Fc1ccc2c(C3CC3)c[nH]c2c1Cl + [H][H] (hydrogen)
Broken: C-H in Fc1ccc2c(C3CC3)c[nH]c2c1 486, Cl-H in Cl (hydrogen chloride) 431
Formed: C-Cl in Fc1ccc2c(C3CC3)c[nH]c2c1Cl 413, H-H in [H][H] (hydrogen) 435
ΔH = 917 - 848 = 69 kJ/mol

Fc1ccc2c(S)c[nH]c2c1 + ClCl (chlorine) → Cl (hydrogen chloride) + Fc1ccc2c(S)c(Cl)[nH]c2c1
Broken: H-C in Fc1ccc2c(S)c[nH]c2c1 497, Cl-Cl in ClCl (chlorine) 242
Formed: H-Cl in Cl (hydrogen chloride) 431, C-Cl in Fc1ccc2c(S)c(Cl)[nH]c2c1 417
ΔH = 739 - 848 = -109 kJ/mol

N#Cc1c[nH]c2cc(Cc3ccccc3)ccc12 + S (hydrogen sulfide) → SCc1ccccc1 + N#Cc1c[nH]c2ccccc12
Broken: C-C in N#Cc1c[nH]c2cc(Cc3ccccc3)ccc12 383, S-H in S (hydrogen sulfide) 380
Formed: C-S in SCc1ccccc1 261, C-H in N#Cc1c[nH]c2ccccc12 474
ΔH = 763 - 735 = 28 kJ/mol